**Calculated bond dissociation enthalpy by substituent (isolated molecules, 298.15 K, from a machine-learned potential, ±2 kJ/mol)**

substituent: molecule | product | bond dissociation enthalpy (kJ/mol)
bromo: COc1ccc(CCCBr)cc1 | COc1ccc(C[CH]CBr)cc1 + [H] | 402.9
methylsulfinyl: COc1ccc(CCCS(C)=O)cc1 | COc1ccc(C[CH]CS(C)=O)cc1 + [H] | 405.6
chloro: COc1ccc(CCCCl)cc1 | COc1ccc(C[CH]CCl)cc1 + [H] | 412.7
carbamoyl: COc1ccc(CCCC(N)=O)cc1 | COc1ccc(C[CH]CC(N)=O)cc1 + [H] | 413.1
H: CCCc1ccc(OC)cc1 | C[CH]Cc1ccc(OC)cc1 + [H] | 414.4
2-thienyl: COc1ccc(CCCc2cccs2)cc1 | COc1ccc(C[CH]Cc2cccs2)cc1 + [H] | 416.6
carboxy: COc1ccc(CCCC(=O)O)cc1 | COc1ccc(C[CH]CC(=O)O)cc1 + [H] | 416.8

tert-butyl: CC(C)(C)c1ccc(S)o1 | CC(C)(C)c1c[c]c(S)o1 + [H] | 502.2
isopropyl: CC(C)c1ccc(S)o1 | CC(C)c1c[c]c(S)o1 + [H] | 502.3
acetamido: CC(=O)Nc1ccc(S)o1 | CC(=O)Nc1c[c]c(S)o1 + [H] | 502.4
aminomethyl: NCc1ccc(S)o1 | NCc1c[c]c(S)o1 + [H] | 502.5
benzyl: Sc1ccc(Cc2ccccc2)o1 | Sc1[c]cc(Cc2ccccc2)o1 + [H] | 502.5
bromo: Sc1ccc(Br)o1 | Sc1[c]cc(Br)o1 + [H] | 503.2
fluoro: Fc1ccc(S)o1 | Fc1c[c]c(S)o1 + [H] | 503.4
chloro: Sc1ccc(Cl)o1 | Sc1[c]cc(Cl)o1 + [H] | 503.5
ethynyl: C#Cc1ccc(S)o1 | C#Cc1c[c]c(S)o1 + [H] | 504.2
methylsulfonyl: CS(=O)(=O)c1ccc(S)o1 | CS(=O)(=O)c1c[c]c(S)o1 + [H] | 505.3
carboxy: O=C(O)c1ccc(S)o1 | O=C(O)c1c[c]c(S)o1 + [H] | 505.6
cyano: N#Cc1ccc(S)o1 | N#Cc1c[c]c(S)o1 + [H] | 506.7